Computed vibrations (gas phase, harmonic)

**CC[C@@H]1CC[C@H](C2CCC2)C1=O, C11H18O**

Frequencies (harmonic, cm-1): 29, 60, 91, 113, 129, 174, 180, 230, 258, 321, 350, 375, 384, 531, 566, 600, 642, 665, 764, 778, 787, 843, 866, 909, 926, 938, 939, 956, 966, 986, 1004, 1035, 1051, 1073, 1093, 1114, 1122, 1176, 1192, 1197, 1205, 1217, 1244, 1257, 1260, 1268, 1274, 1287, 1292, 1300, 1308, 1329, 1344, 1359, 1387, 1393, 1418, 1482, 1491, 1495, 1497, 1507, 1511, 1514, 1517, 1786, 2991, 3027, 3030, 3035, 3037, 3046, 3051, 3065, 3068, 3070, 3084, 3098, 3108, 3110, 3112, 3117, 3125, 3138
Zero-point energy: 169.6 kcal/mol
Entropy at 298.15 K (vibrations below 60 cm^-1 counted as 60): 456.3 J/(mol K)
Rotational constants (GHz): 1.800, 0.535, 0.485

**Cc1c(C#N)ccc2cc(Br)ccc12, C12H8BrN**

Frequencies (harmonic, cm-1): 51, 105, 119, 155, 173, 181, 236, 240, 276, 334, 418, 433, 448, 456, 497, 540, 559, 573, 625, 668, 698, 749, 776, 822, 831, 881, 901, 902, 980, 983, 1058, 1074, 1081, 1106, 1174, 1190, 1213, 1240, 1286, 1362, 1387, 1418, 1422, 1434, 1488, 1498, 1511, 1532, 1615, 1633, 1662, 2275, 3042, 3106, 3148, 3190, 3199, 3203, 3212, 3218
Zero-point energy: 102.3 kcal/mol
Entropy at 298.15 K (vibrations below 60 cm^-1 counted as 60): 454.1 J/(mol K)
Rotational constants (GHz): 1.857, 0.218, 0.195

**O=C(Nc1ccc2c(c1)CCCC2)N[C@@H]1CCCc2ccccc21, C21H24N2O**

Frequencies (harmonic, cm-1): 11, 18, 22, 48, 65, 70, 90, 127, 139, 174, 209, 229, 240, 265, 301, 315, 331, 338, 368, 381, 390, 426, 439, 444, 449, 476, 478, 522, 541, 570, 583, 595, 606, 627, 649, 675, 722, 739, 741, 750, 761, 782, 799, 824, 828, 854, 865, 884, 893, 896, 900, 926, 938, 964, 966, 973, 983, 991, 1005, 1012, 1025, 1054, 1071, 1088, 1108, 1110, 1134, 1139, 1150, 1160, 1174, 1180, 1186, 1193, 1196, 1226, 1227, 1232, 1258, 1267, 1280, 1284, 1301, 1306, 1314, 1320, 1332, 1362, 1368, 1372, 1374, 1377, 1382, 1383, 1393, 1396, 1418, 1479, 1479, 1484, 1488, 1489, 1490, 1497, 1505, 1506, 1529, 1544, 1552, 1621, 1626, 1652, 1661, 1752, 3014, 3015, 3017, 3024, 3025, 3031, 3036, 3070, 3072, 3072, 3086, 3086, 3088, 3100, 3107, 3165, 3165, 3166, 3171, 3182, 3188, 3203, 3601, 3641
Zero-point energy: 258.8 kcal/mol
Entropy at 298.15 K (vibrations below 60 cm^-1 counted as 60): 613.5 J/(mol K)
Rotational constants (GHz): 0.394, 0.137, 0.125

**O=C(O)C/N=C/CO, C4H7NO3**

Frequencies (harmonic, cm-1): 19, 54, 86, 212, 223, 307, 365, 420, 471, 531, 633, 666, 745, 837, 910, 926, 1029, 1070, 1115, 1152, 1170, 1246, 1265, 1316, 1334, 1378, 1422, 1471, 1483, 1503, 1740, 1834, 2998, 3004, 3035, 3043, 3117, 3722, 3773
Zero-point energy: 73.8 kcal/mol
Entropy at 298.15 K (vibrations below 60 cm^-1 counted as 60): 385.5 J/(mol K)
Rotational constants (GHz): 5.742, 0.908, 0.866

**O=C(O)C/N=C\CO, C4H7NO3**

Frequencies (harmonic, cm-1): 52, 108, 141, 172, 297, 313, 433, 509, 533, 562, 595, 662, 706, 837, 914, 981, 1024, 1032, 1080, 1113, 1184, 1229, 1249, 1320, 1363, 1412, 1422, 1445, 1492, 1516, 1717, 1808, 3031, 3049, 3100, 3120, 3128, 3766, 3773
Zero-point energy: 74.6 kcal/mol
Entropy at 298.15 K (vibrations below 60 cm^-1 counted as 60): 372.2 J/(mol K)
Rotational constants (GHz): 3.536, 1.480, 1.156

**Nc1coc(CO)n1, C4H6N2O2**

Frequencies (harmonic, cm-1): 57, 174, 184, 212, 276, 347, 390, 478, 624, 649, 665, 682, 743, 775, 1000, 1030, 1046, 1097, 1112, 1130, 1252, 1258, 1307, 1368, 1406, 1489, 1523, 1620, 1646, 1688, 3030, 3064, 3313, 3567, 3669, 3770
Zero-point energy: 68.1 kcal/mol
Entropy at 298.15 K (vibrations below 60 cm^-1 counted as 60): 361.5 J/(mol K)
Rotational constants (GHz): 4.678, 1.488, 1.139